Conformers, computed (gas phase, atoms numbered as in the SMILES, hydrogens last, from a machine-learned potential, ±0.1 kcal/mol):

**C=C/C(=N\[C@@H]1C[C@H](NC(C)=O)CCCN1)c1nncs1**

conformer	shape	relative energy (kcal/mol)
1	C1-C2-C3-N4 172°; C3-N4-C5-C6 -86°; C6-C7-N8-C9 160°; C7-N8-C9-C10 175°; C2-C3-C16-N17 -3°	0.00
2	C1-C2-C3-N4 171°; C3-N4-C5-C6 -77°; C6-C7-N8-C9 74°; C7-N8-C9-C10 -178°; C2-C3-C16-N17 -7°	0.56
3	C1-C2-C3-N4 -45°; C3-N4-C5-C6 -135°; C6-C7-N8-C9 74°; C7-N8-C9-C10 -178°; C2-C3-C16-N17 3°	1.57
4	C1-C2-C3-N4 -165°; C3-N4-C5-C6 73°; C6-C7-N8-C9 160°; C7-N8-C9-C10 180°; C2-C3-C16-N17 8°	3.46
5	C1-C2-C3-N4 69°; C3-N4-C5-C6 -163°; C6-C7-N8-C9 158°; C7-N8-C9-C10 179°; C2-C3-C16-N17 -1°	4.32

**C=C(C)[C@@H]1C=C(c2cccs2)C1**

conformer	shape	relative energy (kcal/mol)
1	C1-C2-C4-C5 -3°; C5-C6-C7-C8 177°	0.00
2	C1-C2-C4-C5 -140°; C5-C6-C7-C8 179°	0.20
3	C1-C2-C4-C5 -3°; C5-C6-C7-C8 -2°	0.79

**NC(=O)c1cccc2c1CCCC2**

conformer	shape	relative energy (kcal/mol)
1	H14-N1-C2-O3 -7°; N1-C2-C4-C5 41°	0.00
2	H14-N1-C2-O3 164°; N1-C2-C4-C5 130°	1.58
3	H14-N1-C2-O3 8°; N1-C2-C4-C5 -39°	2.30
4	H14-N1-C2-O3 164°; N1-C2-C4-C5 136°	3.36

**CCNC(=O)CN(C)C**

conformer	shape	relative energy (kcal/mol)
1	C1-C2-N3-C4 85°; C2-N3-C4-O5 6°; N3-C4-C6-N7 29°; C4-C6-N7-C8 -163°	0.00
2	C1-C2-N3-C4 81°; C2-N3-C4-O5 1°; N3-C4-C6-N7 -25°; C4-C6-N7-C8 -76°	0.06
3	C1-C2-N3-C4 -153°; C2-N3-C4-O5 3°; N3-C4-C6-N7 26°; C4-C6-N7-C8 76°	0.59
4	C1-C2-N3-C4 -78°; C2-N3-C4-O5 -4°; N3-C4-C6-N7 -105°; C4-C6-N7-C8 61°	4.34
5	C1-C2-N3-C4 81°; C2-N3-C4-O5 6°; N3-C4-C6-N7 -152°; C4-C6-N7-C8 -72°	4.44

**NS(=O)(=O)[C@@H](/C=N\O)OC(=O)c1nc(NO)c(C(=O)NC(=O)O)o1**

conformer	shape	relative energy (kcal/mol)
1	H25-N1-S2-O3 175°; N1-S2-C5-C6 129°; S2-C5-C6-N7 -84°; C6-N7-O8-H29 -180°; S2-C5-O9-C10 72°; hydrogen bond O16-H···O19 1.90 Å	0.00
2	H25-N1-S2-O3 4°; N1-S2-C5-C6 -54°; S2-C5-C6-N7 -98°; C6-N7-O8-H29 -179°; S2-C5-O9-C10 98°; hydrogen bond N15-H···O19 2.27 Å	0.29
3	H25-N1-S2-O3 -178°; N1-S2-C5-C6 76°; S2-C5-C6-N7 -94°; C6-N7-O8-H29 -173°; S2-C5-O9-C10 97°; hydrogen bond N15-H···O19 2.28 Å	0.57
4	H25-N1-S2-O3 50°; N1-S2-C5-C6 -63°; S2-C5-C6-N7 87°; C6-N7-O8-H29 176°; S2-C5-O9-C10 101°; hydrogen bond O16-H···O19 1.89 Å	1.64
5	H25-N1-S2-O3 -127°; N1-S2-C5-C6 -170°; S2-C5-C6-N7 -103°; C6-N7-O8-H29 -180°; S2-C5-O9-C10 105°; hydrogen bond O16-H···O19 1.92 Å	2.86